**Heats of reaction (computed, gas phase, 298.15 K, ±4 kJ/mol)**

| reaction | heat of reaction (kJ/mol) | Gibbs energy of reaction (kJ/mol) |
| --- | --- | --- |
| C=CC1(C=O)Cc2cccc(C=NO)c21 + CN -> C=CC1(C=NC)Cc2cccc(C=NO)c21 + O | -22.5 | -16.1 |
| C=CC1(C=O)Cc2cccc(C=NO)c21 + [H][H] -> C=CC1(CO)Cc2cccc(C=NO)c21 | -86.6 | -46.0 |